One bond to hydrogen stretched or pressed: computed positions (bohr) and forces (hartree/bohr, ±0.00018); atoms in the order of the SMILES, hydrogens last

molecule,bond,relaxed length (bohr),length (bohr),"force on H, away from its neighbour (hartree/bohr)",energy above the relaxed shape (hartree)
CC(C)(C)C=C=CCC(F)F,C3–H16,2.062,2.268,-0.0512,0.0059
COCC[C@@H](CC#N)OC(C)=O,C4–H18,2.058,2.265,-0.0514,0.0059
CC(=O)N[C@@H](CCO)C(=O)O,C1–H12,2.057,1.811,0.1247,0.0135
CC#C[C@@H]1C(=O)N[C@H]1[N+](=O)[O-],N7–H16,1.902,1.751,0.0911,0.0063
O=CCCC(=O)O,C3–H9,2.066,2.478,-0.0751,0.0190
O=CN1C=CNC=C1,C2–H9,2.077,2.492,-0.0710,0.0182

CC(C)(C)C=C=CCC(F)F

atom,x (bohr),y (bohr),z (bohr),Fx (hartree/bohr),Fy (hartree/bohr),Fz (hartree/bohr)
C1,0.067,1.181,4.893,0.0003,-0.0001,0.0008
C2,1.637,0.127,2.707,-0.0025,0.0009,-0.0010
C3,2.161,2.211,0.793,-0.0387,0.0172,-0.0151
C4,4.134,-0.908,3.733,0.0003,0.0004,-0.0001
C5,0.187,-2.037,1.521,0.0001,-0.0001,-0.0003
C6,-0.505,-2.169,-0.847,-0.0001,-0.0001,0.0001
C7,-1.220,-2.278,-3.214,0.0003,-0.0001,0.0003
C8,-3.694,-1.236,-4.141,-0.0004,0.0005,0.0001
C9,-3.301,1.063,-5.776,0.0001,-0.0001,0.0008
F10,-5.566,1.955,-6.595,-0.0003,0.0001,-0.0002
F11,-1.941,0.442,-7.867,0.0002,-0.0002,-0.0003
H12,-0.336,-0.287,6.284,0.0001,0.0001,-0.0001
H13,1.092,2.698,5.843,-0.0002,-0.0003,-0.0002
H14,-1.725,1.933,4.213,-0.0001,0.0001,-0.0002
H15,3.234,3.729,1.684,-0.0017,0.0009,-0.0005
H16,0.227,3.086,-0.006,0.0438,-0.0196,0.0178
H17,3.251,1.497,-0.802,-0.0016,0.0006,-0.0011
H18,5.187,0.584,4.689,0.0000,-0.0001,0.0000
H19,5.298,-1.655,2.208,0.0001,0.0000,-0.0001
H20,3.798,-2.424,5.089,-0.0001,0.0001,-0.0001
H21,-0.287,-3.599,2.767,0.0000,0.0000,0.0001
H22,0.028,-3.117,-4.604,0.0001,0.0000,-0.0001
H23,-4.885,-0.690,-2.554,0.0002,-0.0001,-0.0002
H24,-4.709,-2.627,-5.274,0.0000,0.0000,0.0000
H25,-2.316,2.596,-4.817,0.0000,-0.0001,-0.0002

COCC[C@@H](CC#N)OC(C)=O

atom,x (bohr),y (bohr),z (bohr),Fx (hartree/bohr),Fy (hartree/bohr),Fz (hartree/bohr)
C1,7.077,0.556,1.169,0.0000,-0.0006,0.0006
O2,4.638,-0.384,0.645,0.0002,0.0004,-0.0001
C3,3.616,0.722,-1.556,0.0003,-0.0026,-0.0010
C4,1.060,-0.454,-2.068,0.0058,-0.0434,-0.0119
C5,-0.672,-0.386,0.215,-0.0002,-0.0027,-0.0012
C6,-1.018,2.242,1.357,-0.0003,0.0001,0.0000
C7,-1.796,4.111,-0.523,-0.0001,0.0004,0.0000
N8,-2.380,5.564,-2.047,0.0000,0.0000,-0.0001
O9,-3.062,-1.338,-0.663,0.0000,0.0003,0.0004
C10,-4.653,-2.208,1.132,0.0002,0.0003,-0.0006
C11,-7.054,-3.157,-0.028,0.0001,-0.0005,-0.0002
O12,-4.166,-2.190,3.354,0.0001,0.0000,0.0006
H13,7.712,-0.326,2.911,0.0000,0.0002,-0.0005
H14,8.393,0.090,-0.355,0.0001,0.0000,-0.0001
H15,7.048,2.608,1.413,0.0000,0.0004,0.0001
H16,3.451,2.774,-1.307,-0.0004,0.0000,0.0001
H17,4.871,0.403,-3.172,-0.0002,0.0002,0.0004
H18,1.319,-2.616,-2.690,-0.0061,0.0490,0.0141
H19,0.161,0.550,-3.628,0.0001,-0.0018,-0.0007
H20,0.026,-1.615,1.703,0.0001,0.0000,0.0003
H21,0.759,2.842,2.204,0.0003,0.0001,0.0001
H22,-2.423,2.150,2.857,0.0002,-0.0001,-0.0003
H23,-8.274,-3.890,1.444,-0.0001,-0.0001,0.0000
H24,-7.986,-1.619,-1.024,0.0000,0.0001,-0.0001
H25,-6.629,-4.625,-1.404,-0.0001,0.0003,0.0002

CC(=O)N[C@@H](CCO)C(=O)O

atom,x (bohr),y (bohr),z (bohr),Fx (hartree/bohr),Fy (hartree/bohr),Fz (hartree/bohr)
C1,-5.531,1.392,3.175,-0.0132,-0.0328,-0.1132
C2,-3.076,0.269,2.269,-0.0012,0.0002,-0.0025
O3,-2.286,-1.767,3.024,0.0003,-0.0006,0.0007
N4,-1.778,1.649,0.551,0.0002,0.0007,-0.0004
C5,0.697,0.845,-0.239,0.0003,0.0004,0.0001
C6,0.608,-1.501,-1.969,-0.0003,-0.0005,0.0002
C7,2.575,-3.438,-1.255,0.0004,0.0005,-0.0001
O8,5.015,-2.302,-1.594,-0.0003,-0.0002,0.0001
C9,1.972,3.099,-1.500,0.0001,0.0006,-0.0002
O10,0.936,5.112,-1.742,0.0003,-0.0007,0.0001
O11,4.311,2.708,-2.327,-0.0004,0.0003,0.0001
H12,-5.331,1.891,4.904,0.0138,0.0343,0.1191
H13,-6.986,-0.054,3.101,0.0000,-0.0004,-0.0022
H14,-6.114,3.021,2.068,-0.0002,-0.0008,-0.0017
H15,-2.267,3.436,0.105,0.0001,-0.0006,0.0000
H16,1.806,0.357,1.440,0.0000,0.0000,0.0000
H17,-1.239,-2.375,-1.751,-0.0001,0.0000,0.0000
H18,0.826,-0.963,-3.948,0.0001,0.0000,-0.0001
H19,2.308,-3.979,0.716,0.0000,-0.0001,0.0002
H20,2.419,-5.110,-2.447,0.0000,-0.0002,-0.0003
H21,6.282,-3.322,-0.800,0.0002,0.0000,0.0001
H22,4.824,0.961,-2.016,0.0001,-0.0002,0.0001

CC#C[C@@H]1C(=O)N[C@H]1[N+](=O)[O-]

atom,x (bohr),y (bohr),z (bohr),Fx (hartree/bohr),Fy (hartree/bohr),Fz (hartree/bohr)
C1,0.909,2.201,6.300,-0.0004,-0.0004,0.0005
C2,0.354,1.658,3.656,0.0001,0.0001,-0.0001
C3,-0.106,1.234,1.466,0.0001,0.0000,0.0002
C4,-0.686,0.680,-1.146,0.0001,0.0011,0.0000
C5,-3.159,-0.822,-1.674,0.0025,0.0000,0.0003
O6,-5.359,-0.482,-1.349,-0.0009,0.0000,0.0000
N7,-1.781,-2.799,-2.664,0.0251,0.0745,0.0430
C8,0.636,-1.662,-2.342,-0.0017,0.0002,0.0001
N9,1.955,-0.975,-4.782,-0.0003,-0.0003,0.0006
O10,4.194,-0.473,-4.581,0.0005,0.0001,0.0001
O11,0.706,-0.902,-6.712,-0.0004,0.0000,-0.0004
H12,1.672,4.098,6.504,0.0000,0.0001,0.0000
H13,-0.801,2.060,7.437,0.0005,0.0001,-0.0004
H14,2.287,0.864,7.038,-0.0001,0.0002,-0.0001
H15,-0.542,2.342,-2.354,0.0001,0.0001,0.0001
H16,-2.270,-4.250,-3.514,-0.0252,-0.0757,-0.0440
H17,2.033,-2.642,-1.209,0.0001,0.0000,0.0001

O=CCCC(=O)O

atom,x (bohr),y (bohr),z (bohr),Fx (hartree/bohr),Fy (hartree/bohr),Fz (hartree/bohr)
O1,2.941,-2.546,1.241,-0.0007,0.0004,0.0012
C2,2.623,-2.104,-0.971,0.0033,0.0022,-0.0040
C3,1.197,0.155,-1.944,0.0417,0.0364,-0.0304
C4,-0.069,1.630,0.154,0.0024,0.0030,-0.0014
C5,-2.229,0.171,1.285,-0.0006,-0.0010,-0.0005
O6,-3.182,-1.684,0.379,0.0002,-0.0001,-0.0002
O7,-3.049,1.228,3.446,0.0005,0.0003,0.0001
H8,3.411,-3.370,-2.430,-0.0006,0.0003,0.0003
H9,2.812,1.571,-3.180,-0.0485,-0.0436,0.0372
H10,-0.179,-0.511,-3.325,0.0022,0.0023,-0.0024
H11,-0.833,3.410,-0.551,0.0000,-0.0003,0.0002
H12,1.255,2.088,1.658,0.0001,0.0000,0.0000
H13,-4.436,0.197,4.029,-0.0001,-0.0001,-0.0001

O=CN1C=CNC=C1

atom,x (bohr),y (bohr),z (bohr),Fx (hartree/bohr),Fy (hartree/bohr),Fz (hartree/bohr)
O1,-3.766,-4.277,1.420,0.0058,0.0090,0.0079
C2,-2.546,-2.542,2.300,-0.0060,0.0077,0.0533
N3,-1.006,-1.004,0.933,-0.0018,-0.0001,0.0087
C4,0.470,0.915,2.049,0.0008,0.0008,-0.0004
C5,1.766,2.541,0.624,-0.0003,-0.0002,0.0005
N6,1.658,2.490,-2.028,-0.0003,-0.0005,-0.0005
C7,0.653,0.259,-3.066,0.0000,0.0008,0.0014
C8,-0.659,-1.396,-1.689,-0.0005,-0.0014,-0.0013
H9,-2.578,-1.931,4.716,0.0023,-0.0161,-0.0691
H10,0.488,0.991,4.082,-0.0003,-0.0003,0.0002
H11,2.900,4.004,1.472,-0.0001,-0.0001,-0.0002
H12,3.211,3.144,-2.902,0.0002,0.0002,-0.0002
H13,0.930,-0.023,-5.061,0.0000,-0.0002,-0.0004
H14,-1.526,-3.071,-2.448,0.0002,0.0004,0.0001